# Isomers (computed, gas phase, 298.15 K)

## C10H15NO4 (±0.2 kcal/mol)

isomer: relative enthalpy (kcal/mol)
- C#C[C@@]1(OC=C)N[C@](CO)(OC)CCO1: 1.0
- C#C[C@@]1(OC=C)N[C@@](CO)(OC)CCO1: 0.0

## C10H19N3O2S (±0.3 kcal/mol)

- CO[C@@]12CCCN[C@@]13NC[C@@H](N)[C@H]3OCS2: 6.3
- CO[C@@]12CCCN[C@@]13NC[C@@H](N)[C@@H]3OCS2: 4.0
- CO[C@@]12CCCN[C@@]13NC[C@H](N)[C@H]3OCS2: 3.8
- CO[C@@]12CCCN[C@@]13NC[C@H](N)[C@@H]3OCS2: 0.0

## C9H12FN3O2 (±0.7 kcal/mol)

- O=C(C/C=N\O)N[C@@H]1CCCN1C#CF: 114.4
- CC(C)(C)c1nncc(NC(=O)O)c1F: 18.1
- CC(C)(C)NC(=O)c1nc(F)c(C=O)[nH]1: 0.0

## C9H9F (±0.2 kcal/mol)

- Cc1ccc(/C=C/F)cc1: 0.7
- Cc1ccc(/C=C\F)cc1: 0.0

## C10H19N3O3 (±0.7 kcal/mol)

- CN1[C@@H](CCO)C[C@@H]2OC[C@@H](/C=N\O)[C@@]21N: 64.4
- C=C[C@@H](C)[C@@]1(O)C[C@H](C=O)O[C@@](N)(NN)C1: 47.6
- O=C(O)[C@@H]1C[C@@H](N[C@H]2CNCCOC2)CN1: 28.8
- CO[C@@H]1[C@@H]2CCCN[C@H]2[C@H](O)CN1C(N)=O: 0.0

## C11H14N2O3 (±0.7 kcal/mol)

- CC(C)/C(Cc1ccc([N+](=O)[O-])cc1)=N/O: 62.0
- COc1ccc(C/C(=N/O)NC(C)=O)cc1: 0.0

## C4H3ClN2S (±0.4 kcal/mol)

- Sc1cnc(Cl)cn1: 6.2
- Sc1ccnc(Cl)n1: 0.0

## C14H18N2O3S (±0.3 kcal/mol)

- C#C[C@@]12CCCC[C@H]1CC[C@@H]2NS(=O)(=O)c1cocn1: 2.0
- C#C[C@@]12CCCC[C@@H]1CC[C@@H]2NS(=O)(=O)c1cocn1: 0.6
- C#C[C@@]12CCCC[C@@H]1CC[C@H]2NS(=O)(=O)c1cocn1: 0.2
- C#C[C@@]12CCCC[C@H]1CC[C@H]2NS(=O)(=O)c1cocn1: 0.0